## Enthalpies of homolysis of COc1ccccc1C(=O)O, computed (gas phase, 298.15 K, ±0.5 kcal/mol)

| bond | radicals formed | enthalpy of homolysis (kcal/mol) |
| --- | --- | --- |
| C-O | methyl radical ([CH3]) + [O]c1ccccc1C(=O)O | 62.2 |
| C-O | methoxy radical (C[O]) + O=C(O)c1[c]cccc1 | 100.4 |
| C-C | COc1[c]cccc1 + O=[C]O | 104.3 |
| C-O | COc1ccccc1[C]=O + hydroxyl radical ([OH]) | 108.5 |
| C-H | [CH2]Oc1ccccc1C(=O)O + hydrogen atom ([H]) | 99.0 |
| C-H | COc1[c]cccc1C(=O)O + hydrogen atom ([H]) | 112.5 |
| C-H | COc1c[c]ccc1C(=O)O + hydrogen atom ([H]) | 112.8 |
| C-H | COc1cc[c]cc1C(=O)O + hydrogen atom ([H]) | 114.0 |
| C-H | COc1ccc[c]c1C(=O)O + hydrogen atom ([H]) | 115.1 |
| O-H | COc1ccccc1C([O])=O + hydrogen atom ([H]) | 108.8 |